Computed geometry (isolated molecules, Å, at the energy minimum)

22
C7H12O3
H 1.424 0.258 -0.711
O -0.516 1.428 -3.113
H -0.289 -0.631 3.531
C 0.005 -0.358 0.770
C -0.448 -0.447 -1.578
H 1.711 -0.522 2.020
H 1.288 1.125 1.570
C -0.055 0.369 -2.779
O -1.009 0.592 0.473
C 0.873 0.166 1.889
C -1.586 0.179 -0.756
H 1.247 -1.499 -0.637
H -0.722 1.014 3.069
H -0.470 -1.303 1.078
H -2.366 -0.565 -0.569
O 0.930 -0.243 -3.474
C 0.111 0.326 3.196
H 1.142 0.340 -4.214
C 0.712 -0.555 -0.565
H -2.018 1.049 -1.240
H 0.759 0.712 3.981
H -0.721 -1.437 -1.941

Structure: CC[C@@H]1C[C@H](C(=O)O)CO1

28
C9H18O
C -2.094 1.939 0.077
H 0.733 1.234 0.230
H -1.275 2.379 0.645
H -0.891 1.367 -1.600
H -1.040 -2.120 -1.311
C -2.760 0.331 -1.720
O 0.767 -1.907 -0.404
H -3.459 -0.198 -1.068
H 3.939 -0.561 2.569
H 2.123 -0.390 -0.678
C -1.596 0.889 -0.909
H -2.617 2.744 -0.440
H 3.954 0.174 0.970
H 2.981 -2.135 0.876
H 0.307 0.238 1.617
C 1.500 -0.807 0.126
H -2.423 -0.366 -2.487
H -3.309 1.132 -2.215
H 0.023 -0.903 -2.054
H 1.753 -1.677 2.046
C 0.439 0.229 0.536
H -2.790 1.488 0.787
C -0.321 -1.332 -1.101
H 2.733 0.649 2.147
H -1.525 -0.679 0.540
C -0.846 -0.225 -0.187
C 3.305 -0.196 1.764
C 2.389 -1.296 1.245

Structure: CC[C@@H]1C[C@@H](C(C)C)CO1

23
C7H13NO2
H 2.045 0.647 1.712
H 0.566 -0.234 -2.677
C 1.073 1.059 1.426
H 1.272 1.894 0.749
H -0.268 1.678 -1.444
C 1.085 -0.532 -0.570
H 0.048 -0.822 1.332
O -0.438 -2.503 -2.816
N -1.639 -1.989 -0.970
H -1.774 0.768 -1.684
H 0.157 0.718 3.354
H -1.867 -1.301 -0.273
O -0.927 0.519 0.154
H 1.455 -1.545 -0.426
C 0.318 -0.008 0.656
C 0.319 1.539 2.655
C -0.779 0.730 -1.247
H 0.871 2.319 3.177
C 0.077 -0.434 -1.727
H -2.188 -2.822 -1.071
H -0.654 1.938 2.374
C -0.691 -1.732 -1.908
H 1.940 0.112 -0.778

Structure: CC[C@@H]1C[C@@H](C(N)=O)CO1

23
C7H13NO2
H -2.166 -1.202 -0.908
H 1.756 -0.372 -1.616
H 2.249 0.488 1.341
C 0.963 -0.420 2.818
H 1.263 -1.551 0.327
H 1.523 -1.354 2.878
O -0.660 -0.844 0.422
O -1.426 1.630 -3.005
H -0.090 -0.654 2.957
H -0.276 -0.562 -2.813
H 1.117 1.139 -0.976
C 0.923 0.071 -1.075
C 1.189 0.260 1.477
H 0.654 1.212 1.433
H 1.284 0.217 3.640
C -1.079 -1.213 -0.884
H -2.294 2.399 -0.796
N -1.697 1.594 -0.758
C 0.743 -0.585 0.307
H -1.606 1.064 0.092
C -0.417 -0.185 -1.804
C -1.232 1.088 -1.933
H -0.723 -2.221 -1.123

Structure: CC[C@@H]1C[C@H](C(N)=O)CO1

19
C6H11ClO
H 1.072 -1.952 1.444
H 1.601 0.760 0.855
H 0.877 -0.156 2.996
H -0.570 -1.046 -2.522
O -0.221 -1.137 0.065
H -0.105 0.289 -3.579
H 0.287 1.869 1.306
C 0.531 0.839 1.062
H -1.550 0.417 -2.578
C -0.258 0.285 -0.115
C 0.176 -0.136 2.169
C -0.529 0.038 -2.609
Cl -1.418 0.285 2.882
C 0.299 0.629 -1.477
H 0.338 1.717 -1.565
H -0.656 -2.123 1.827
H -1.300 0.617 -0.047
H 1.327 0.262 -1.528
C 0.098 -1.455 1.414

Structure: CC[C@@H]1C[C@@H](Cl)CO1